## Calculated proton affinities of NC(N)C(=O)OC[N+](=O)[O-] (isolated molecules, 298.15 K, machine-learned potential, ±0.5 kcal/mol)

ion formed: atom | proton affinity (kcal/mol)
NC([NH3+])C(=O)OC[N+](=O)[O-]: N | 215.4